**Computed conformers of CS[C@@H]1COC(=O)[C@@H]1OC(C)=O (isolated molecules, atoms numbered as in the SMILES, hydrogens last, ±0.004 eV)**

conformer	shape	ΔE (eV)
1	C1-S2-C3-C4 58°; C6-C8-O9-C10 170°; C8-O9-C10-C11 175°	0.000
2	C1-S2-C3-C4 -162°; C6-C8-O9-C10 153°; C8-O9-C10-C11 175°	0.009
3	C1-S2-C3-C4 -168°; C6-C8-O9-C10 -50°; C8-O9-C10-C11 -177°	0.060
4	C1-S2-C3-C4 -75°; C6-C8-O9-C10 171°; C8-O9-C10-C11 177°	0.061